**Conformers, calculated (isolated molecules, atoms numbered as in the SMILES, hydrogens last, from a machine-learned potential, ±0.4 kJ/mol)**

C[C@]1(O)CCN[C@H]1N(/C=N/O)C(=O)c1nnon1:

{"conformer": "1", "shape": "C1-C2-O3-H22 -164°; N6-C7-N8-C9 -147°; C7-N8-C9-N10 -2°; C9-N10-O11-H30 178°; C7-N8-C12-O13 -172°; hydrogen bond O3-H···N18 2.10 Å", "energy_above_the_lowest_kj_per_mol": 0.0}
{"conformer": "2", "shape": "C1-C2-O3-H22 49°; N6-C7-N8-C9 25°; C7-N8-C9-N10 -139°; C9-N10-O11-H30 -176°; C7-N8-C12-O13 7°", "energy_above_the_lowest_kj_per_mol": 5.2}
{"conformer": "3", "shape": "C1-C2-O3-H22 -64°; N6-C7-N8-C9 -149°; C7-N8-C9-N10 1°; C9-N10-O11-H30 179°; C7-N8-C12-O13 163°", "energy_above_the_lowest_kj_per_mol": 10.5}
{"conformer": "4", "shape": "C1-C2-O3-H22 53°; N6-C7-N8-C9 47°; C7-N8-C9-N10 146°; C9-N10-O11-H30 177°; C7-N8-C12-O13 -16°", "energy_above_the_lowest_kj_per_mol": 13.8}
{"conformer": "5", "shape": "C1-C2-O3-H22 158°; N6-C7-N8-C9 -128°; C7-N8-C9-N10 -9°; C9-N10-O11-H30 179°; C7-N8-C12-O13 -5°; hydrogen bond O3-H···O13 2.04 Å; hydrogen bond N6-H···O13 2.06 Å", "energy_above_the_lowest_kj_per_mol": 20.9}

C[C@]1(O)CCN[C@H]1N(/C=N\O)C(=O)c1nnon1:

{"conformer": "1", "shape": "C1-C2-O3-H22 57°; N6-C7-N8-C9 35°; C7-N8-C9-N10 126°; C9-N10-O11-H30 -179°; C7-N8-C12-O13 -9°; hydrogen bond O3-H···O11 2.26 Å", "energy_above_the_lowest_kj_per_mol": 0.0}
{"conformer": "2", "shape": "C1-C2-O3-H22 57°; N6-C7-N8-C9 35°; C7-N8-C9-N10 123°; C9-N10-O11-H30 -179°; C7-N8-C12-O13 -9°; hydrogen bond O3-H···O11 2.19 Å", "energy_above_the_lowest_kj_per_mol": 2.9}
{"conformer": "3", "shape": "C1-C2-O3-H22 -41°; N6-C7-N8-C9 43°; C7-N8-C9-N10 136°; C9-N10-O11-H30 -177°; C7-N8-C12-O13 -14°", "energy_above_the_lowest_kj_per_mol": 15.3}
{"conformer": "4", "shape": "C1-C2-O3-H22 115°; N6-C7-N8-C9 -135°; C7-N8-C9-N10 -130°; C9-N10-O11-H30 177°; C7-N8-C12-O13 15°; hydrogen bond O3-H···O13 1.85 Å; hydrogen bond N6-H···O13 2.22 Å", "energy_above_the_lowest_kj_per_mol": 23.1}
{"conformer": "5", "shape": "C1-C2-O3-H22 59°; N6-C7-N8-C9 -149°; C7-N8-C9-N10 -116°; C9-N10-O11-H30 180°; C7-N8-C12-O13 3°; hydrogen bond O3-H···O11 2.18 Å; hydrogen bond N6-H···O13 2.06 Å", "energy_above_the_lowest_kj_per_mol": 27.9}

C[C@]1(O)CCN[C@@H]1N(/C=N/O)C(=O)c1nnon1:

{"conformer": "1", "shape": "C1-C2-O3-H22 67°; N6-C7-N8-C9 -29°; C7-N8-C9-N10 -137°; C9-N10-O11-H30 -177°; C7-N8-C12-O13 9°; hydrogen bond O3-H···O13 2.26 Å", "energy_above_the_lowest_kj_per_mol": 0.0}
{"conformer": "2", "shape": "C1-C2-O3-H22 70°; N6-C7-N8-C9 -24°; C7-N8-C9-N10 -136°; C9-N10-O11-H30 -178°; C7-N8-C12-O13 11°; hydrogen bond O3-H···O13 2.04 Å", "energy_above_the_lowest_kj_per_mol": 1.0}
{"conformer": "3", "shape": "C1-C2-O3-H22 54°; N6-C7-N8-C9 -42°; C7-N8-C9-N10 -25°; C9-N10-O11-H30 -179°; C7-N8-C12-O13 -176°", "energy_above_the_lowest_kj_per_mol": 13.5}
{"conformer": "4", "shape": "C1-C2-O3-H22 -68°; N6-C7-N8-C9 135°; C7-N8-C9-N10 3°; C9-N10-O11-H30 180°; C7-N8-C12-O13 -16°", "energy_above_the_lowest_kj_per_mol": 15.9}
{"conformer": "5", "shape": "C1-C2-O3-H22 74°; N6-C7-N8-C9 150°; C7-N8-C9-N10 12°; C9-N10-O11-H30 179°; C7-N8-C12-O13 -7°; hydrogen bond O3-H···N10 2.20 Å; hydrogen bond N6-H···O13 2.03 Å", "energy_above_the_lowest_kj_per_mol": 16.0}

C[C@]1(O)CCN[C@@H]1N(/C=N\O)C(=O)c1nnon1:

{"conformer": "1", "shape": "C1-C2-O3-H22 70°; N6-C7-N8-C9 -23°; C7-N8-C9-N10 -134°; C9-N10-O11-H30 177°; C7-N8-C12-O13 14°; hydrogen bond O3-H···O13 2.04 Å", "energy_above_the_lowest_kj_per_mol": 0.0}
{"conformer": "2", "shape": "C1-C2-O3-H22 70°; N6-C7-N8-C9 -24°; C7-N8-C9-N10 -134°; C9-N10-O11-H30 177°; C7-N8-C12-O13 14°; hydrogen bond O3-H···O13 2.04 Å", "energy_above_the_lowest_kj_per_mol": 3.3}
{"conformer": "3", "shape": "C1-C2-O3-H22 73°; N6-C7-N8-C9 2°; C7-N8-C9-N10 118°; C9-N10-O11-H30 -179°; C7-N8-C12-O13 1°; hydrogen bond O3-H···O13 1.98 Å", "energy_above_the_lowest_kj_per_mol": 9.2}
{"conformer": "4", "shape": "C1-C2-O3-H22 73°; N6-C7-N8-C9 6°; C7-N8-C9-N10 111°; C9-N10-O11-H30 -179°; C7-N8-C12-O13 3°; hydrogen bond O3-H···O13 1.97 Å", "energy_above_the_lowest_kj_per_mol": 12.5}
{"conformer": "5", "shape": "C1-C2-O3-H22 -159°; N6-C7-N8-C9 138°; C7-N8-C9-N10 137°; C9-N10-O11-H30 -177°; C7-N8-C12-O13 -21°", "energy_above_the_lowest_kj_per_mol": 20.7}